Relaxed molecules, calculated positions (Å). Atoms in the order of the SMILES, hydrogens last

atom	x (Å)	y (Å)	z (Å)
O1	-1.786	-2.384	-0.389
B2	-1.443	-1.063	-0.376
O3	-2.423	-0.128	-0.328
C4	0.028	-0.592	-0.406
C5	1.302	-0.829	-0.318
C6	0.966	0.627	-0.508
Si7	1.088	1.845	0.892
H8	-1.026	-2.966	-0.432
H9	-3.295	-0.527	-0.302
H10	2.107	-1.528	-0.176
H11	1.114	1.026	-1.511
H12	0.176	2.988	0.686
H13	2.462	2.380	1.023
H14	0.730	1.150	2.146

SMILES: OB(O)C1=C[C@@H]1[SiH3]

atom	x (Å)	y (Å)	z (Å)
C1	-1.883	-0.930	0.800
O2	-0.838	0.027	0.641
C3	-0.208	0.140	-0.553
C4	-0.796	-0.536	-1.770
C5	-2.094	0.023	-2.153
N6	-3.125	0.460	-2.437
N7	0.853	0.817	-0.690
C8	1.427	1.438	0.494
Si9	2.627	0.236	1.304
H10	-2.194	-0.849	1.836
H11	-2.730	-0.710	0.153
H12	-1.518	-1.939	0.617
H13	-0.916	-1.607	-1.613
H14	-0.088	-0.383	-2.580
H15	1.980	2.321	0.176
H16	0.673	1.749	1.221
H17	3.729	-0.076	0.376
H18	1.917	-1.015	1.640
H19	3.184	0.830	2.537

SMILES: CO/C(CC#N)=N\C[SiH3]